Computed deprotonation enthalpies (isolated molecules, 298.15 K, ±0.02 eV)

Nc1ccc(-c2cc[nH]c(=O)c2)cc1

| ion formed | atom | deprotonation enthalpy (eV) |
| --- | --- | --- |
| Nc1ccc(-c2cc[n-]c(=O)c2)cc1 | N | 15.046 |
| [NH-]c1ccc(-c2cc[nH]c(=O)c2)cc1 | N | 15.247 |

FC(F)(F)c1cccc(CCS)c1

| ion formed | atom | deprotonation enthalpy (eV) |
| --- | --- | --- |
| FC(F)(F)c1cccc(CC[S-])c1 | S | 15.020 |

CC(C)CC(=O)NCN(C)C

| ion formed | atom | deprotonation enthalpy (eV) |
| --- | --- | --- |
| CC(C)CC(=O)[N-]CN(C)C | N | 15.474 |
| CC(C)[CH-]C(=O)NCN(C)C | C | 16.237 |

Nc1cc2ccc(CO)cc2o1

| ion formed | atom | deprotonation enthalpy (eV) |
| --- | --- | --- |
| [NH-]c1cc2ccc(CO)cc2o1 | N | 15.036 |
| Nc1cc2ccc(C[O-])cc2o1 | O | 16.046 |

Nc1c[nH]c(N)n1

| ion formed | atom | deprotonation enthalpy (eV) |
| --- | --- | --- |
| Nc1c[n-]c(N)n1 | N | 15.236 |
| [NH-]c1nc(N)c[nH]1 | N | 15.747 |
| [NH-]c1c[nH]c(N)n1 | N | 16.412 |

Nc1cccc(NC(=O)CS)c1

| ion formed | atom | deprotonation enthalpy (eV) |
| --- | --- | --- |
| Nc1cccc(NC(=O)C[S-])c1 | S | 14.542 |
| Nc1cccc([N-]C(=O)CS)c1 | N | 14.882 |
| Nc1cccc(NC(=O)[CH-]S)c1 | C | 15.390 |
| [NH-]c1cccc(NC(=O)CS)c1 | N | 15.555 |

CSC1CCC(=O)C(Br)C1

| ion formed | atom | deprotonation enthalpy (eV) |
| --- | --- | --- |
| CSC1CCC(=O)[C-](Br)C1 | C | 15.319 |
| CSC1C[CH-]C(=O)C(Br)C1 | C | 15.467 |